# Bonds broken and formed, calculated (isolated molecules, 298.15 K, bond dissociation enthalpies in kJ/mol, ±3 kJ/mol)

COC(=O)C(c1ccccc1)c1cccs1 + ClCl (chlorine) -> Cl (hydrogen chloride) + COC(=O)C(c1ccc(Cl)cc1)c1cccs1; broken H-C in COC(=O)C(c1ccccc1)c1cccs1 472, Cl-Cl in ClCl (chlorine) 242; formed H-Cl in Cl (hydrogen chloride) 431, C-Cl in COC(=O)C(c1ccc(Cl)cc1)c1cccs1 406; ΔH 714 - 837 = -123 kJ/mol

COC(c1ccccc1)[Si](C)(C)C + [H][H] (hydrogen) -> C[Si](C)(C)Cc1ccccc1 + CO (methanol); broken C-O in COC(c1ccccc1)[Si](C)(C)C 301, H-H in [H][H] (hydrogen) 435; formed C-H in C[Si](C)(C)Cc1ccccc1 375, O-H in CO (methanol) 438; ΔH 736 - 813 = -77 kJ/mol